## Deprotonation enthalpies (computed, isolated molecules, 298.15 K, machine-learned potential, ±0.02 eV)

### C#CCCC(N)=O

ion formed	atom	deprotonation enthalpy (eV)
C#CCCC([NH-])=O	N	15.460
[C-]#CCCC(N)=O	C	15.882
C#CC[CH-]C(N)=O	C	16.070

### CC(=O)NCC(N)=O

ion formed	atom	deprotonation enthalpy (eV)
CC(=O)[N-]CC(N)=O	N	15.078
CC(=O)NCC([NH-])=O	N	15.214
[CH2-]C(=O)NCC(N)=O	C	15.803
CC(=O)N[CH-]C(N)=O	C	15.808

### CC(C)(C)CC(N)=O

ion formed	atom	deprotonation enthalpy (eV)
CC(C)(C)CC([NH-])=O	N	15.575
CC(C)(C)[CH-]C(N)=O	C	16.159

### CS(=O)(=O)CC(N)=O

ion formed	atom	deprotonation enthalpy (eV)
CS(=O)(=O)[CH-]C(N)=O	C	14.849
CS(=O)(=O)CC([NH-])=O	N	15.019
[CH2-]S(=O)(=O)CC(N)=O	C	15.470

### C[Si](C)(C)CC(N)=O

ion formed	atom	deprotonation enthalpy (eV)
C[Si](C)(C)CC([NH-])=O	N	15.561
C[Si](C)(C)[CH-]C(N)=O	C	15.757

### NC(=O)CBr

ion formed	atom	deprotonation enthalpy (eV)
[NH-]C(=O)CBr	N	15.344
NC(=O)[CH-]Br	C	15.835

### NC(=O)CC(F)F

ion formed	atom	deprotonation enthalpy (eV)
[NH-]C(=O)CC(F)F	N	15.241
NC(=O)[CH-]C(F)F	C	15.492

### NC(=O)CC1CO1

ion formed	atom	deprotonation enthalpy (eV)
[NH-]C(=O)CC1CO1	N	15.545

### NC(=O)C[N+](=O)[O-]

ion formed	atom	deprotonation enthalpy (eV)
NC(=O)[CH-][N+](=O)[O-]	C	14.380
[NH-]C(=O)C[N+](=O)[O-]	N	15.007

### NC(=O)Cc1ccc(C(F)(F)F)cc1

ion formed	atom	deprotonation enthalpy (eV)
NC(=O)[CH-]c1ccc(C(F)(F)F)cc1	C	15.013
[NH-]C(=O)Cc1ccc(C(F)(F)F)cc1	N	15.218

### NC(=O)Cc1ccc(Cl)cc1

ion formed	atom	deprotonation enthalpy (eV)
NC(=O)[CH-]c1ccc(Cl)cc1	C	15.250
[NH-]C(=O)Cc1ccc(Cl)cc1	N	15.328

### NC(=O)Cc1ccc(N)cc1

ion formed	atom	deprotonation enthalpy (eV)
[NH-]c1ccc(CC(N)=O)cc1	N	15.570
[NH-]C(=O)Cc1ccc(N)cc1	N	15.608
NC(=O)[CH-]c1ccc(N)cc1	C	15.681